Bond lengths and angles (calculated, isolated molecules, atoms numbered as in the SMILES, hydrogens last)

Cc1cccc(/C=C/Cc2ccccc2)c1

| bond | length (Å) |
| --- | --- |
| C1-C2 | 1.503 |
| C2:C3 | 1.399 |
| C3:C4 | 1.386 |
| C4:C5 | 1.391 |
| C5:C6 | 1.395 |
| C6-C7 | 1.468 |
| C7=C8 | 1.338 |
| C8-C9 | 1.498 |
| C9-C10 | 1.512 |
| C10:C11 | 1.396 |
| C11:C12 | 1.389 |
| C12:C13 | 1.392 |
| C13:C14 | 1.389 |
| C14:C15 | 1.392 |
| C6:C16 | 1.401 |
| C16:C2 | 1.388 |
| C15:C10 | 1.393 |
| C1-H17 | 1.090 |
| C1-H18 | 1.088 |
| C1-H19 | 1.090 |
| C3-H20 | 1.082 |
| C4-H21 | 1.081 |
| C5-H22 | 1.082 |
| C7-H23 | 1.086 |
| C8-H24 | 1.085 |
| C9-H25 | 1.092 |
| C9-H26 | 1.092 |
| C11-H27 | 1.083 |
| C12-H28 | 1.081 |
| C13-H29 | 1.081 |
| C14-H30 | 1.081 |
| C15-H31 | 1.082 |
| C16-H32 | 1.082 |

| angle | value (degrees) |
| --- | --- |
| C1-C2-C3 | 120.3 |
| C1-C2-C16 | 120.9 |
| C3-C2-C16 | 118.8 |
| C2-C3-C4 | 120.4 |
| C3-C4-C5 | 120.1 |
| C4-C5-C6 | 120.7 |
| C5-C6-C7 | 118.8 |
| C5-C6-C16 | 118.3 |
| C7-C6-C16 | 122.9 |
| C6-C7-C8 | 127.0 |
| C7-C8-C9 | 123.7 |
| C8-C9-C10 | 112.5 |
| C9-C10-C11 | 120.3 |
| C9-C10-C15 | 121.0 |

Cc1cccc(/C=C\Cc2ccccc2)c1

| bond | length (Å) |
| --- | --- |
| C1-C2 | 1.503 |
| C2:C3 | 1.396 |
| C3:C4 | 1.388 |
| C4:C5 | 1.391 |
| C5:C6 | 1.397 |
| C6-C7 | 1.472 |
| C7=C8 | 1.341 |
| C8-C9 | 1.497 |
| C9-C10 | 1.515 |
| C10:C11 | 1.397 |
| C11:C12 | 1.389 |
| C12:C13 | 1.392 |
| C13:C14 | 1.389 |
| C14:C15 | 1.393 |
| C6:C16 | 1.401 |
| C16:C2 | 1.390 |
| C15:C10 | 1.393 |
| C1-H17 | 1.090 |
| C1-H18 | 1.088 |
| C1-H19 | 1.090 |
| C3-H20 | 1.082 |
| C4-H21 | 1.081 |
| C5-H22 | 1.081 |
| C7-H23 | 1.085 |
| C8-H24 | 1.084 |
| C9-H25 | 1.092 |
| C9-H26 | 1.092 |
| C11-H27 | 1.083 |
| C12-H28 | 1.081 |
| C13-H29 | 1.081 |
| C14-H30 | 1.081 |
| C15-H31 | 1.082 |
| C16-H32 | 1.084 |

| angle | value (degrees) |
| --- | --- |
| C1-C2-C3 | 120.4 |
| C1-C2-C16 | 121.2 |
| C3-C2-C16 | 118.4 |
| C2-C3-C4 | 120.4 |
| C3-C4-C5 | 120.5 |
| C4-C5-C6 | 120.1 |
| C5-C6-C7 | 123.1 |
| C5-C6-C16 | 118.4 |
| C7-C6-C16 | 118.4 |
| C6-C7-C8 | 128.0 |
| C7-C8-C9 | 127.2 |
| C8-C9-C10 | 114.7 |
| C9-C10-C11 | 119.5 |
| C9-C10-C15 | 122.0 |

CN1CCC[C@H](C(F)F)C1

| bond | length (Å) |
| --- | --- |
| C1-N2 | 1.451 |
| N2-C3 | 1.457 |
| C3-C4 | 1.519 |
| C4-C5 | 1.525 |
| C5-C6 | 1.528 |
| C6-C7 | 1.510 |
| C7-F8 | 1.364 |
| C7-F9 | 1.364 |
| C6-C10 | 1.524 |
| C10-N2 | 1.456 |
| C1-H11 | 1.089 |
| C1-H12 | 1.088 |
| C1-H13 | 1.101 |
| C3-H14 | 1.090 |
| C3-H15 | 1.105 |
| C4-H16 | 1.091 |
| C4-H17 | 1.090 |
| C5-H18 | 1.093 |
| C5-H19 | 1.089 |
| C6-H20 | 1.092 |
| C7-H21 | 1.087 |
| C10-H22 | 1.090 |
| C10-H23 | 1.104 |

| angle | value (degrees) |
| --- | --- |
| C1-N2-C3 | 110.5 |
| C1-N2-C10 | 110.0 |
| C3-N2-C10 | 110.4 |
| N2-C3-C4 | 110.7 |
| C3-C4-C5 | 110.7 |
| C4-C5-C6 | 111.5 |
| C5-C6-C7 | 112.0 |
| C5-C6-C10 | 110.1 |
| C7-C6-C10 | 110.2 |
| C6-C7-F8 | 110.1 |
| C6-C7-F9 | 109.7 |
| F8-C7-F9 | 106.5 |
| C6-C10-N2 | 111.1 |

CO[N@]1C[C@@H]1C(F)F

| bond | length (Å) |
| --- | --- |
| C1-O2 | 1.419 |
| O2-N3 | 1.435 |
| N3-C4 | 1.459 |
| C4-C5 | 1.478 |
| C5-C6 | 1.491 |
| C6-F7 | 1.360 |
| C6-F8 | 1.361 |
| C5-N3 | 1.483 |
| C1-H9 | 1.089 |
| C1-H10 | 1.091 |
| C1-H11 | 1.086 |
| C4-H12 | 1.079 |
| C4-H13 | 1.081 |
| C5-H14 | 1.081 |
| C6-H15 | 1.085 |

| angle | value (degrees) |
| --- | --- |
| C1-O2-N3 | 106.9 |
| O2-N3-C4 | 107.5 |
| O2-N3-C5 | 110.5 |
| C4-N3-C5 | 60.3 |
| N3-C4-C5 | 60.7 |
| C4-C5-C6 | 119.1 |
| C4-C5-N3 | 59.0 |
| C6-C5-N3 | 119.5 |
| C5-C6-F7 | 109.0 |
| C5-C6-F8 | 109.7 |
| F7-C6-F8 | 106.7 |

C#C[C@H]1CC(=O)N(OC(C)=O)C1

| bond | length (Å) |
| --- | --- |
| C1#C2 | 1.205 |
| C2-C3 | 1.456 |
| C3-C4 | 1.538 |
| C4-C5 | 1.514 |
| C5=O6 | 1.204 |
| C5-N7 | 1.385 |
| N7-O8 | 1.388 |
| O8-C9 | 1.383 |
| C9-C10 | 1.494 |
| C9=O11 | 1.194 |
| N7-C12 | 1.452 |
| C12-C3 | 1.539 |
| C1-H13 | 1.062 |
| C3-H14 | 1.091 |
| C4-H15 | 1.086 |
| C4-H16 | 1.090 |
| C10-H17 | 1.084 |
| C10-H18 | 1.088 |
| C10-H19 | 1.087 |
| C12-H20 | 1.087 |
| C12-H21 | 1.091 |

| angle | value (degrees) |
| --- | --- |
| C1-C2-C3 | 179.2 |
| C2-C3-C4 | 114.4 |
| C2-C3-C12 | 113.0 |
| C4-C3-C12 | 103.3 |
| C3-C4-C5 | 104.5 |
| C4-C5-O6 | 128.9 |
| C4-C5-N7 | 105.7 |
| O6-C5-N7 | 125.4 |
| C5-N7-O8 | 117.3 |
| C5-N7-C12 | 113.6 |
| O8-N7-C12 | 118.7 |
| N7-O8-C9 | 112.8 |
| O8-C9-C10 | 109.2 |
| O8-C9-O11 | 123.0 |

CO[C@H]1O[C@@H]1C

| bond | length (Å) |
| --- | --- |
| C1-O2 | 1.420 |
| O2-C3 | 1.368 |
| C3-O4 | 1.420 |
| O4-C5 | 1.447 |
| C5-C6 | 1.496 |
| C5-C3 | 1.451 |
| C1-H7 | 1.085 |
| C1-H8 | 1.093 |
| C1-H9 | 1.090 |
| C3-H10 | 1.088 |
| C5-H11 | 1.084 |
| C6-H12 | 1.088 |
| C6-H13 | 1.089 |
| C6-H14 | 1.090 |

| angle | value (degrees) |
| --- | --- |
| C1-O2-C3 | 111.5 |
| O2-C3-O4 | 116.9 |
| O2-C3-C5 | 118.9 |
| O4-C3-C5 | 60.5 |
| C3-O4-C5 | 60.8 |
| O4-C5-C6 | 116.2 |
| O4-C5-C3 | 58.7 |
| C6-C5-C3 | 122.6 |